## Enthalpies of isomers (calculated, isolated molecules, 298.15 K)

### C7H9NO (±1.7 kJ/mol)

isomer: relative enthalpy (kJ/mol)
CC#C/C=C\CC(N)=O: 16.7
C#CC[C@H](C=O)/C=C\N: 118.8
NC/C=C/c1ccco1: 0.0
CC#C/C=C\C=N\OC: 259.4
CC#C/C=C/C=N/CO: 138.0
C#C/C=C\[C@H](C=O)CN: 134.2
C#C[C@H](C=O)/C=C/CN: 159.0
C#CCC/C=C/C(N)=O: 44.4
C#C/C=C/C=N/COC: 197.8
C=CC/N=C/C=C/C=O: 71.5
CC#CC/C=C/C(N)=O: 27.2
C#C/C=C\CNC(C)=O: 56.3

### C11H17BN4O2 (±3 kJ/mol)

OB(O)C[C@H](c1cnncn1)[C@]12CC[C@H]1CCN2: 38.3
N[C@H](C#Cc1nc(B(O)O)n[nH]1)C1CCCCC1: 0.0

### C14H23N5O2S3 (±1.4 kJ/mol)

CS(=O)(=O)/C(=C/c1ncsn1)[C@H]1CC[C@H](NNCN2CCCS2)C1: 3.9
CS(=O)(=O)/C(=C/c1ncsn1)[C@H]1CC[C@@H](NNCN2CCCS2)C1: 0.0
CS(=O)(=O)/C(=C\c1ncsn1)[C@H]1CC[C@@H](NNCN2CCCS2)C1: 31.2
CS(=O)(=O)/C(=C\c1ncsn1)[C@H]1CC[C@H](NNCN2CCCS2)C1: 14.7

### C10H16 (±0.8 kJ/mol)

C[C@H]1C[C@H]1/C=C\C1CCC1: 5.1
C[C@H]1C[C@H]1/C=C/C1CCC1: 0.1
C[C@H]1C[C@@H]1/C=C/C1CCC1: 0.1
C[C@H]1C[C@@H]1/C=C\C1CCC1: 0.0